Computed conformers (isolated molecules, atoms numbered as in the SMILES, hydrogens last, ±0.4 kJ/mol)

COc1cc(/C=C(\C#N)[C@H]2CCNC2)no1:

conformer: shape, ΔE (kJ/mol)
1: C1-O2-C3-C4 0°; C4-C5-C6-C7 -1°; C6-C7-C10-C11 124°, 0.00
2: C1-O2-C3-C4 -179°; C4-C5-C6-C7 1°; C6-C7-C10-C11 127°, 4.41
3: C1-O2-C3-C4 0°; C4-C5-C6-C7 0°; C6-C7-C10-C11 -128°, 6.81
4: C1-O2-C3-C4 0°; C4-C5-C6-C7 1°; C6-C7-C10-C11 -125°, 7.38
5: C1-O2-C3-C4 178°; C4-C5-C6-C7 -1°; C6-C7-C10-C11 117°, 9.62

COc1cc(/C=N/O)c(C(N)=O)c2cc(O)ccc12:

1: C1-O2-C3-C4 0°; C4-C5-C6-N7 -9°; C6-N7-O8-H25 -179°; C5-C9-C10-N11 -63°; C9-C10-N11-H26 -8°, 0.00
2: C1-O2-C3-C4 0°; C4-C5-C6-N7 -2°; C6-N7-O8-H25 -179°; C5-C9-C10-N11 -116°; C9-C10-N11-H26 175°, 1.95
3: C1-O2-C3-C4 0°; C4-C5-C6-N7 -6°; C6-N7-O8-H25 -180°; C5-C9-C10-N11 -108°; C9-C10-N11-H26 8°, 1.99
4: C1-O2-C3-C4 0°; C4-C5-C6-N7 -4°; C6-N7-O8-H25 -179°; C5-C9-C10-N11 -113°; C9-C10-N11-H26 -178°, 4.21
5: C1-O2-C3-C4 0°; C4-C5-C6-N7 -170°; C6-N7-O8-H25 177°; C5-C9-C10-N11 -94°; C9-C10-N11-H26 169°, 12.80